Bonds broken and formed, calculated (gas phase, 298.15 K, bond dissociation enthalpies in kcal/mol, machine-learned potential, ±0.5 kcal/mol)

CCNC(=O)OCC + chlorine, ClCl → CCOC(=O)NCCl + chloromethane, CCl; broken C-C in CCNC(=O)OCC 84.0, Cl-Cl in chlorine, ClCl 57.8; formed C-Cl in CCOC(=O)NCCl 79.1, C-Cl in chloromethane, CCl 83.6; ΔH 141.8 - 162.7 = -20.9 kcal/mol